Geometry, calculated (isolated molecules, Å, at the energy minimum):

C=CO[C@@H](F)/C=C/O, C5H7FO2:

Rotational constants (GHz): 5.356, 0.944, 0.885

15
C5H7FO2
F 0.742 1.351 0.793
H -0.883 1.261 -2.703
H 0.931 -0.370 -0.199
C -0.135 1.135 -1.936
H 1.903 1.327 -1.369
H -1.688 -1.962 2.918
O -0.720 0.680 -0.786
H -1.518 0.045 1.656
O -0.940 -2.452 2.566
C 0.130 0.244 0.221
H 0.543 -2.212 1.222
H 1.454 1.724 -3.122
C -0.312 -1.696 1.636
C -0.662 -0.473 1.243
C 1.153 1.397 -2.140

C=CO[C@@H](F)/C=C\O, C5H7FO2:

Rotational constants (GHz): 3.757, 1.411, 1.100

15
C5H7FO2
C 0.947 -1.516 -0.008
H 3.021 -1.821 -0.082
H -2.919 2.149 0.437
H 0.777 -2.576 0.101
H -2.684 0.361 0.008
O 2.674 0.152 -0.267
H 1.910 0.743 -0.283
C 2.215 -1.103 -0.117
F -1.031 -0.997 -1.160
C -2.257 1.330 0.209
C -0.279 -0.679 -0.038
O 0.052 0.675 -0.085
C -0.953 1.578 0.159
H -0.937 -0.859 0.815
H -0.536 2.561 0.312

C=CO[C@@H](F)/C=C\[N+](=O)[O-], C5H6FNO3:

Rotational constants (GHz): 2.593, 0.770, 0.667

16
C5H6FNO3
N 2.509 -0.561 0.570
O 1.999 0.527 0.802
C -2.098 1.835 0.403
H -0.221 0.075 0.910
H -1.369 2.276 -1.539
O -0.748 0.430 -1.031
C 0.474 -1.463 -0.475
H -2.569 2.799 0.505
H -2.204 1.124 1.206
C 1.778 -1.529 -0.233
H 2.420 -2.320 -0.580
C -0.517 -0.449 0.006
O 3.611 -0.922 0.959
C -1.435 1.579 -0.719
F -1.675 -1.149 0.298
H 0.047 -2.250 -1.082